Computed vibrations (gas phase, harmonic)

N[C@H]1CCN[C@H]2CSC[C@H]3[C@H](OC(F)(F)F)C[C@]132, C11H17F3N2OS:

Frequencies (harmonic, cm-1): 23, 43, 69, 95, 116, 158, 179, 198, 203, 220, 253, 283, 302, 316, 347, 379, 390, 419, 437, 452, 476, 511, 540, 579, 586, 608, 628, 665, 688, 702, 756, 778, 819, 836, 844, 846, 906, 913, 927, 935, 971, 1002, 1033, 1041, 1051, 1068, 1078, 1097, 1116, 1135, 1141, 1163, 1165, 1174, 1184, 1206, 1220, 1236, 1247, 1248, 1263, 1267, 1272, 1298, 1302, 1316, 1318, 1341, 1354, 1365, 1378, 1387, 1419, 1429, 1433, 1480, 1482, 1485, 1491, 1501, 1511, 1662, 2909, 2940, 3006, 3027, 3052, 3053, 3079, 3080, 3086, 3087, 3099, 3100, 3110, 3141, 3499, 3519, 3583
Zero-point energy: 754 kJ/mol
Entropy at 298.15 K (vibrations below 60 cm^-1 counted as 60): 531.0 J/(mol K)
Rotational constants (GHz): 0.623, 0.272, 0.221

N[C@H]1CCN[C@H]2CSC[C@@H]3[C@@H](OC(F)(F)F)C[C@]123, C11H17F3N2OS:

Frequencies (harmonic, cm-1): 22, 48, 66, 106, 118, 150, 175, 200, 209, 236, 273, 285, 298, 316, 333, 364, 394, 427, 434, 454, 476, 526, 549, 564, 602, 634, 648, 683, 693, 727, 743, 753, 802, 823, 861, 867, 884, 895, 909, 944, 969, 996, 1017, 1037, 1043, 1056, 1079, 1084, 1092, 1122, 1133, 1154, 1175, 1188, 1192, 1198, 1216, 1233, 1236, 1248, 1264, 1275, 1281, 1293, 1306, 1318, 1340, 1366, 1371, 1378, 1382, 1396, 1407, 1430, 1437, 1466, 1474, 1481, 1490, 1498, 1503, 1656, 2954, 3013, 3021, 3039, 3043, 3056, 3063, 3068, 3071, 3095, 3102, 3106, 3128, 3135, 3491, 3512, 3574
Zero-point energy: 755 kJ/mol
Entropy at 298.15 K (vibrations below 60 cm^-1 counted as 60): 530.1 J/(mol K)
Rotational constants (GHz): 0.627, 0.246, 0.214

N[C@H]1CCNC[C@@]1(C(=O)Nc1cc2cccnc2cn1)S(N)(=O)=O, C14H18N6O3S:

Frequencies (harmonic, cm-1): 18, 25, 54, 63, 95, 121, 134, 164, 178, 182, 196, 216, 243, 256, 274, 295, 310, 313, 321, 339, 364, 381, 404, 422, 427, 440, 454, 472, 478, 511, 533, 543, 549, 559, 596, 614, 624, 631, 673, 706, 724, 752, 796, 797, 812, 816, 821, 838, 860, 899, 901, 912, 941, 950, 959, 970, 979, 987, 1004, 1015, 1042, 1043, 1061, 1108, 1117, 1139, 1142, 1158, 1177, 1185, 1194, 1215, 1220, 1242, 1253, 1260, 1281, 1295, 1346, 1357, 1363, 1373, 1376, 1382, 1394, 1402, 1415, 1426, 1454, 1482, 1486, 1491, 1498, 1515, 1536, 1544, 1564, 1609, 1646, 1660, 1668, 1732, 2980, 3012, 3032, 3040, 3099, 3110, 3114, 3169, 3182, 3188, 3208, 3248, 3505, 3519, 3550, 3597, 3626, 3645
Zero-point energy: 883 kJ/mol
Entropy at 298.15 K (vibrations below 60 cm^-1 counted as 60): 612.4 J/(mol K)
Rotational constants (GHz): 0.554, 0.111, 0.101

N[C@H]1CCNC[C@@]1(O)NCC(=O)O, C7H15N3O3:

Frequencies (harmonic, cm-1): 46, 57, 94, 156, 173, 206, 241, 249, 276, 285, 340, 377, 402, 445, 466, 488, 519, 536, 589, 603, 650, 653, 688, 726, 807, 812, 864, 882, 886, 897, 965, 998, 1007, 1021, 1058, 1090, 1127, 1153, 1162, 1168, 1187, 1192, 1226, 1256, 1289, 1308, 1324, 1328, 1348, 1361, 1388, 1400, 1411, 1421, 1436, 1460, 1484, 1490, 1500, 1510, 1530, 1655, 1804, 2992, 3022, 3029, 3049, 3055, 3079, 3095, 3099, 3109, 3500, 3505, 3506, 3589, 3741, 3768
Zero-point energy: 638 kJ/mol
Entropy at 298.15 K (vibrations below 60 cm^-1 counted as 60): 460.6 J/(mol K)
Rotational constants (GHz): 1.502, 0.517, 0.450

N[C@H]1CCNC[C@H]1/C=C/C1CCSCC1, C12H22N2S:

Frequencies (harmonic, cm-1): 19, 49, 53, 82, 99, 160, 197, 217, 237, 253, 279, 292, 318, 350, 354, 401, 419, 427, 449, 462, 523, 562, 605, 662, 679, 714, 769, 799, 811, 833, 854, 859, 874, 918, 925, 936, 947, 997, 1005, 1009, 1016, 1037, 1044, 1064, 1095, 1098, 1125, 1136, 1141, 1143, 1169, 1189, 1215, 1219, 1236, 1251, 1265, 1274, 1292, 1304, 1315, 1329, 1330, 1334, 1345, 1356, 1370, 1381, 1382, 1394, 1397, 1417, 1424, 1468, 1475, 1477, 1482, 1488, 1489, 1497, 1498, 1649, 1715, 3000, 3006, 3018, 3022, 3022, 3024, 3025, 3032, 3036, 3049, 3064, 3071, 3075, 3089, 3092, 3105, 3106, 3116, 3121, 3486, 3524, 3575
Zero-point energy: 876 kJ/mol
Entropy at 298.15 K (vibrations below 60 cm^-1 counted as 60): 515.6 J/(mol K)
Rotational constants (GHz): 1.258, 0.203, 0.188

N[C@H]1CCNCNC1, C5H13N3:

Frequencies (harmonic, cm-1): 132, 183, 251, 267, 299, 323, 354, 412, 447, 551, 632, 690, 716, 813, 857, 876, 927, 959, 965, 1011, 1069, 1087, 1109, 1122, 1174, 1179, 1248, 1268, 1272, 1314, 1334, 1353, 1369, 1379, 1413, 1418, 1434, 1482, 1493, 1499, 1503, 1515, 1520, 1655, 2924, 3009, 3020, 3031, 3042, 3055, 3074, 3077, 3086, 3497, 3547, 3549, 3583
Zero-point energy: 511 kJ/mol
Entropy at 298.15 K (vibrations below 60 cm^-1 counted as 60): 358.5 J/(mol K)
Rotational constants (GHz): 3.245, 1.737, 1.261